**Enthalpies of homolysis, calculated (isolated molecules, 298.15 K, machine-learned potential, ±0.02 eV)**

COCS(=O)(=O)NCF

| bond | radicals formed | enthalpy of homolysis (eV) |
| --- | --- | --- |
| C-S | [CH2]OC + O=[S](=O)NCF | 3.072 |
| N-S | COC[S](=O)=O + [NH]CF | 3.209 |
| C-O | [CH3] (methyl radical) + [O]CS(=O)(=O)NCF | 3.716 |
| C-O | C[O] (methoxy radical) + [CH2]S(=O)(=O)NCF | 3.736 |
| C-H | CO[CH]S(=O)(=O)NCF + [H] (hydrogen atom) | 4.158 |
| C-N | COCS([NH])(=O)=O + [CH2]F | 4.195 |
| C-H | [CH2]OCS(=O)(=O)NCF + [H] (hydrogen atom) | 4.270 |
| C-H | COCS(=O)(=O)N[CH]F + [H] (hydrogen atom) | 4.366 |
| N-H | COCS(=O)(=O)[N]CF + [H] (hydrogen atom) | 4.634 |
| C-F | [CH2]NS(=O)(=O)COC + [F] (fluorine atom) | 4.872 |

Clc1cnc(Cc2ccccc2)cn1

| bond | radicals formed | enthalpy of homolysis (eV) |
| --- | --- | --- |
| C-H | Clc1cnc([CH]c2ccccc2)cn1 + [H] (hydrogen atom) | 3.521 |
| C-C | Clc1cn[c]cn1 + [CH2]c1ccccc1 (benzyl radical) | 3.863 |
| C-C | [CH2]c1cnc(Cl)cn1 + [c]1ccccc1 (phenyl radical) | 3.958 |
| C-Cl | [Cl] (chlorine atom) + [c]1cnc(Cc2ccccc2)cn1 | 4.011 |
| C-H | Clc1cnc(Cc2ccccc2)[c]n1 + [H] (hydrogen atom) | 4.682 |
| C-H | Clc1[c]nc(Cc2ccccc2)cn1 + [H] (hydrogen atom) | 4.702 |
| C-H | Clc1cnc(Cc2[c]cccc2)cn1 + [H] (hydrogen atom) | 4.880 |
| C-H | Clc1cnc(Cc2c[c]ccc2)cn1 + [H] (hydrogen atom) | 4.883 |
| C-H | Clc1cnc(Cc2cc[c]cc2)cn1 + [H] (hydrogen atom) | 4.899 |

C=C=CCC(C)C

| bond | radicals formed | enthalpy of homolysis (eV) |
| --- | --- | --- |
| C-C | [CH2]C=C=C + C[CH]C (isopropyl radical) | 3.265 |
| C-C | [CH]=C=C + [CH2]C(C)C | 3.462 |
| C-H | C=C=C[CH]C(C)C + [H] (hydrogen atom) | 3.768 |
| C-H | C=C=[C]CC(C)C + [H] (hydrogen atom) | 3.795 |
| C-C | C=C=CC[CH]C + [CH3] (methyl radical) | 3.854 |
| C-H | [CH]=C=CCC(C)C + [H] (hydrogen atom) | 3.897 |
| C-H | C=C=CC[C](C)C + [H] (hydrogen atom) | 4.213 |
| C-H | [CH2]C(C)CC=C=C + [H] (hydrogen atom) | 4.413 |

O=CC(O)C(O)[SiH3]

| bond | radicals formed | enthalpy of homolysis (eV) |
| --- | --- | --- |
| C-C | O=C[CH]O + O[CH][SiH3] | 2.719 |
| C-Si | O=CC(O)[CH]O + [SiH3] | 3.316 |
| C-H | O=C[C](O)C(O)[SiH3] + [H] (hydrogen atom) | 3.435 |
| C-C | [CH]=O (formyl radical) + O[CH]C(O)[SiH3] | 3.483 |
| C-O | O=C[CH]C(O)[SiH3] + [OH] (hydroxyl radical) | 3.788 |
| C-H | O=CC(O)[C](O)[SiH3] + [H] (hydrogen atom) | 3.800 |
| C-O | O=CC(O)[CH][SiH3] + [OH] (hydroxyl radical) | 3.837 |
| C-H | O=[C]C(O)C(O)[SiH3] + [H] (hydrogen atom) | 3.978 |
| Si-H | O=CC(O)C(O)[SiH2] + [H] (hydrogen atom) | 4.027 |
| O-H | [O]C([SiH3])C(O)C=O + [H] (hydrogen atom) | 4.242 |
| O-H | [O]C(C=O)C(O)[SiH3] + [H] (hydrogen atom) | 4.704 |